Reaction energies, computed (isolated molecules, 298.15 K, ±0.03 eV)

reaction	type	reaction enthalpy (eV)
C=CCCCCNC(C)=O + Cl ⇌ CC(=O)NCCCCCCCl	addition of hydrogen chloride to the C=C bond	-0.647
C=CCCCCNC(C)=O + [H][H] ⇌ CCCCCCNC(C)=O	hydrogenation of the C=C bond	-1.319
C=CCCCCNC(C)=O + O ⇌ CC(=O)NCCCCC(C)O	addition of water to the C=C bond	-0.701
C=CCCCCNC(C)=O + C ⇌ C=CCCCC + CNC(C)=O	exchange of groups with methane	0.207
CCc1cccc(CCOC)c1 + ClCl ⇌ CCc1cc(Cl)cc(CCOC)c1 + Cl	chlorination of the aromatic ring	-1.293
CCc1cccc(CCOC)c1 + ClCl ⇌ COCCc1cccc(C(C)Cl)c1 + Cl	chlorination of a saturated carbon	-1.314
CCc1cccc(CCOC)c1 + O[N+](=O)[O-] ⇌ CCc1cc(CCOC)ccc1[N+](=O)[O-] + O	nitration of the aromatic ring with nitric acid	-1.261
CCc1cccc(CCOC)c1 + ClCl ⇌ CCc1cc(CCOC)ccc1Cl + Cl	chlorination of the aromatic ring	-1.303
CCCCC=[N+]=[N-] + ClCl ⇌ CCCC(Cl)C=[N+]=[N-] + Cl	chlorination of a saturated carbon	-1.366
CCCCC=[N+]=[N-] + ClCl ⇌ CC(Cl)CCC=[N+]=[N-] + Cl	chlorination of a saturated carbon	-1.404
CCCCC=[N+]=[N-] + O ⇌ CCCCCO + N#N	exchange of diazo nitrogen for water	-2.469
CCCCC=[N+]=[N-] + C ⇌ CC + CCCC=[N+]=[N-]	exchange of groups with methane	0.115
O=CC=CC1CC1 + CN ⇌ CN=CC=CC1CC1 + O	imine formation with methylamine	-0.210
O=CC=CC1CC1 + BrBr ⇌ O=CC(Br)C(Br)C1CC1	addition of bromine to the C=C bond	-0.999
O=CC=CC1CC1 + OO ⇌ O=C(O)C=CC1CC1 + O	oxidation of the C(=O)-H group with hydrogen peroxide	-3.771
O=CC=CC1CC1 + O ⇌ OC(O)C=CC1CC1	hydration of the carbonyl group	-0.070
C=CCC1C(=O)NC(=O)C1Oc1ccccc1 + Cl ⇌ O=C1NC(=O)C(Oc2ccccc2)C1CCCCl	addition of hydrogen chloride to the C=C bond	-0.622
C=CCC1C(=O)NC(=O)C1Oc1ccccc1 + ClCl ⇌ C=CCC1C(=O)NC(=O)C1(Cl)Oc1ccccc1 + Cl	chlorination of a saturated carbon	-1.103
C=CCC1C(=O)NC(=O)C1Oc1ccccc1 + ClCl ⇌ C=CCC1C(=O)NC(=O)C1Oc1ccccc1Cl + Cl	chlorination of the aromatic ring	-1.183
C=CCC1C(=O)NC(=O)C1Oc1ccccc1 + Cl ⇌ CC(Cl)CC1C(=O)NC(=O)C1Oc1ccccc1	addition of hydrogen chloride to the C=C bond	-0.724
COC(=O)C1CCCC(S)N1 + C ⇌ CC1CCCC(S)N1 + COC=O	exchange of groups with methane	0.319
COC(=O)C1CCCC(S)N1 + ClCl ⇌ COC(=O)C1NC(S)CCC1Cl + Cl	chlorination of a saturated carbon	-1.276
COC(=O)C1CCCC(S)N1 + O ⇌ CO + O=C(O)C1CCCC(S)N1	hydrolysis of the C(=O)-O bond	0.220
COC(=O)C1CCCC(S)N1 + ClCl ⇌ COC(=O)C1(Cl)CCCC(S)N1 + Cl	chlorination of a saturated carbon	-1.469